Conformers of CC(C)(C)c1ccc(C(C)(C)C)c(OC[C@@H]2CCCCCS2)c1 (computed, isolated molecules, atoms numbered as in the SMILES, hydrogens last, machine-learned potential, ±0.4 kJ/mol)

conformer: shape | ΔE (kJ/mol)
- 1: C1-C2-C5-C6 120°; C7-C8-C9-C10 2°; C8-C13-O14-C15 173°; C13-O14-C15-C16 -172°; O14-C15-C16-C17 -59° | 0.0
- 2: C1-C2-C5-C6 58°; C7-C8-C9-C10 1°; C8-C13-O14-C15 174°; C13-O14-C15-C16 -172°; O14-C15-C16-C17 -58° | 1.0
- 3: C1-C2-C5-C6 121°; C7-C8-C9-C10 119°; C8-C13-O14-C15 174°; C13-O14-C15-C16 -176°; O14-C15-C16-C17 -68° | 2.3
- 4: C1-C2-C5-C6 -119°; C7-C8-C9-C10 -1°; C8-C13-O14-C15 -178°; C13-O14-C15-C16 179°; O14-C15-C16-C17 -177° | 5.4
- 5: C1-C2-C5-C6 178°; C7-C8-C9-C10 -2°; C8-C13-O14-C15 -177°; C13-O14-C15-C16 176°; O14-C15-C16-C17 57° | 8.4